Conformers, calculated (gas phase, atoms numbered as in the SMILES, hydrogens last, ±0.4 kJ/mol)

C[P@](COC(F)(F)F)c1csnn1

| conformer | shape | energy above the lowest (kJ/mol) |
| --- | --- | --- |
| 1 | C1-P2-C3-O4 -46°; P2-C3-O4-C5 -175°; C3-O4-C5-F6 -59°; C1-P2-C9-C10 -14° | 0.0 |
| 2 | C1-P2-C3-O4 -46°; P2-C3-O4-C5 179°; C3-O4-C5-F6 59°; C1-P2-C9-C10 -15° | 0.0 |
| 3 | C1-P2-C3-O4 -177°; P2-C3-O4-C5 177°; C3-O4-C5-F6 -61°; C1-P2-C9-C10 -137° | 1.7 |
| 4 | C1-P2-C3-O4 75°; P2-C3-O4-C5 -168°; C3-O4-C5-F6 64°; C1-P2-C9-C10 -131° | 1.9 |
| 5 | C1-P2-C3-O4 -49°; P2-C3-O4-C5 -176°; C3-O4-C5-F6 -59°; C1-P2-C9-C10 164° | 4.3 |

C[P@](COCC(F)(F)F)n1cnnn1

| conformer | shape | energy above the lowest (kJ/mol) |
| --- | --- | --- |
| 1 | C1-P2-C3-O4 -175°; P2-C3-O4-C5 157°; C3-O4-C5-C6 81°; O4-C5-C6-F7 -64°; C1-P2-N10-C11 -133° | 0.0 |
| 2 | C1-P2-C3-O4 -175°; P2-C3-O4-C5 174°; C3-O4-C5-C6 -180°; O4-C5-C6-F7 -61°; C1-P2-N10-C11 -137° | 3.0 |
| 3 | C1-P2-C3-O4 73°; P2-C3-O4-C5 -177°; C3-O4-C5-C6 180°; O4-C5-C6-F7 61°; C1-P2-N10-C11 -129° | 3.5 |
| 4 | C1-P2-C3-O4 -47°; P2-C3-O4-C5 177°; C3-O4-C5-C6 -93°; O4-C5-C6-F7 61°; C1-P2-N10-C11 41° | 3.6 |
| 5 | C1-P2-C3-O4 -172°; P2-C3-O4-C5 110°; C3-O4-C5-C6 -162°; O4-C5-C6-F7 -178°; C1-P2-N10-C11 -143° | 5.3 |